Bonds broken and formed, computed (isolated molecules, 298.15 K, bond dissociation enthalpies in kJ/mol, machine-learned potential, ±2 kJ/mol):

CC(=O)NCC(O)CN=[N+]=[N-] + hydrogen chloride (Cl) → CC(=O)NCC(O)Cl + methyl azide (CN=[N+]=[N-]); broken C-C in CC(=O)NCC(O)CN=[N+]=[N-] 324.0, Cl-H in hydrogen chloride (Cl) 431.1; formed C-Cl in CC(=O)NCC(O)Cl 347.0, C-H in methyl azide (CN=[N+]=[N-]) 384.4; ΔH 755.1 - 731.4 = 23.7 kJ/mol